Proton affinities of CC(=O)C=CC(=O)CC(=O)O, calculated (isolated molecules, 298.15 K, from a machine-learned potential, ±0.02 eV):

ion formed	atom	proton affinity (eV)
CC(=[OH+])C=CC(=O)CC(=O)O	O	8.662